# Tautomers, calculated (isolated molecules, 298.15 K, ±0.016 eV)

tautomer A                tautomer B                ΔH (A to B) (eV)  ΔG (A to B) (eV)
NC=CC1CC1                 N=CCC1CC1                 -0.026            -0.021
OB(O)c1nn[nH]n1           OB(O)c1nnn[nH]1           -0.329            -0.323
CC(CCCO)C(N)=O            CC(CCCO)=C(N)O            0.936             0.936
CC(CCCO)C(N)=O            CC(CCCO)C(=N)O            0.620             0.595
CS(=O)(=O)OC[N+](=O)[O-]  CS(=O)(=O)OC=[N+]([O-])O  0.665             0.654
COC(=O)CN=[N+]=[N-]       COC(O)=CN=[N+]=[N-]       0.973             0.983
Nc1ncc(F)[nH]1            N=c1[nH]cc(F)[nH]1        0.449             0.451
Nc1ncc(F)[nH]1            Nc1nc(F)c[nH]1            -0.209            -0.206
O=C(O)COC(=O)O            O=C(O)OC=C(O)O            1.118             1.066
NC(=O)CNCBr               N=C(O)CNCBr               0.509             0.516
NC(=O)CNCBr               NC(O)=CNCBr               0.876             0.879